Enthalpies of homolysis, computed (gas phase, 298.15 K, some bonds left out, from a machine-learned potential, ±2 kJ/mol):

**CC(CO)O[N+](=O)[O-]**

| bond | radicals formed | enthalpy of homolysis (kJ/mol) |
| --- | --- | --- |
| O-H | CC(C[O])O[N+](=O)[O-] + [H] | 447.3 |
| C-H | [CH2]C(CO)O[N+](=O)[O-] + [H] | 430.0 |
| C-H | CC([CH]O)O[N+](=O)[O-] + [H] | 399.5 |
| C-O | [CH2]C(C)O[N+](=O)[O-] + [OH] | 398.8 |
| C-C | [CH3] + O=[N+]([O-])O[CH]CO | 383.8 |
| C-O | C[CH]CO + [O][N+](=O)[O-] | 355.4 |
| N-O | CC([O])CO + O=[N+][O-] | 172.3 |

**CC(F)O[N+](=O)[O-]**

| bond | radicals formed | enthalpy of homolysis (kJ/mol) |
| --- | --- | --- |
| C-H | [CH2]C(F)O[N+](=O)[O-] + [H] | 438.4 |
| C-O | C[CH]F + [O][N+](=O)[O-] | 368.7 |
| N-O | CC([O])F + O=[N+][O-] | 155.2 |

**CC(O[N+](=O)[O-])B(O)O**

| bond | radicals formed | enthalpy of homolysis (kJ/mol) |
| --- | --- | --- |
| B-O | CC([B]O)O[N+](=O)[O-] + [OH] | 622.7 |
| O-H | CC(O[N+](=O)[O-])B([O])O + [H] | 480.8 |
| C-H | [CH2]C(O[N+](=O)[O-])B(O)O + [H] | 425.2 |
| C-H | C[C](O[N+](=O)[O-])B(O)O + [H] | 381.7 |
| C-C | [CH3] + O=[N+]([O-])O[CH]B(O)O | 336.8 |
| C-O | C[CH]B(O)O + [O][N+](=O)[O-] | 317.1 |
| N-O | CC([O])B(O)O + O=[N+][O-] | 152.9 |

**CC(O[N+](=O)[O-])C(F)F**

| bond | radicals formed | enthalpy of homolysis (kJ/mol) |
| --- | --- | --- |
| C-F | CC([CH]F)O[N+](=O)[O-] + [F] | 497.8 |
| C-H | [CH2]C(O[N+](=O)[O-])C(F)F + [H] | 435.9 |
| C-H | CC(O[N+](=O)[O-])[C](F)F + [H] | 428.6 |
| C-O | C[CH]C(F)F + [O][N+](=O)[O-] | 340.1 |
| N-O | CC([O])C(F)F + O=[N+][O-] | 170.2 |